**C56 fullerenes with a closed shell (from a machine-learned potential, ±4 kcal/mol), calculated**

| cage | pairs of pentagons that share an edge | roundness (shortest over longest axis) | energy above the lowest C56 cage with a closed shell (kcal/mol) |
| --- | --- | --- | --- |
| C56 no. 634 | 7 | 0.72 | 81.2 |
| C56 no. 152 | 10 | 0.61 | 145.1 |
| C56 no. 303 | 9 | 0.68 | 116.5 |
| C56 no. 625 | 9 | 0.64 | 148.7 |